## Enthalpies of isomers (calculated, isolated molecules, 298.15 K, ±1.5 kJ/mol)

### C12H22N2O3S

isomer                                            enthalpy above the lowest of these (kJ/mol)
CC(C)(C)/C=C\N1CC[C@@H](C(N)=O)[C@H]1S(C)(=O)=O   38.8
CC(C)(C)/C=C\N1CC[C@@H](C(N)=O)[C@@H]1S(C)(=O)=O  20.9
CC(C)(C)/C=C/N1CC[C@@H](C(N)=O)[C@H]1S(C)(=O)=O   14.0
CC(C)(C)/C=C/N1CC[C@@H](C(N)=O)[C@@H]1S(C)(=O)=O  0.0

### C7H8N2O

isomer                  enthalpy above the lowest of these (kJ/mol)
C#CC/N=C(\CC#N)OC       114.7
C#CC[C@@H](C#N)NC(C)=O  0.0